## Conformers, calculated (isolated molecules, atoms numbered as in the SMILES, hydrogens last, machine-learned potential, ±0.4 kJ/mol)

### CC(C)(C)N1CCO[C@H](Br)C1

| conformer | shape | energy above the lowest (kJ/mol) |
| --- | --- | --- |
| 1 | C1-C2-N5-C6 59°; C2 on N5 equatorial; Br10 on C9 axial | 0.0 |
| 2 | C1-C2-N5-C6 -58°; C2 on N5 equatorial; Br10 on C9 equatorial | 10.2 |
| 3 | C1-C2-N5-C6 -73°; C2 on N5 axial; Br10 on C9 axial | 19.9 |
| 4 | C1-C2-N5-C6 -87°; C2 on N5 axial; Br10 on C9 equatorial | 30.9 |

### CS(=O)(=O)CC(=S)OCCN

| conformer | shape | energy above the lowest (kJ/mol) |
| --- | --- | --- |
| 1 | C1-S2-C5-C6 -77°; S2-C5-C6-S7 90°; C5-C6-O8-C9 172°; C6-O8-C9-C10 -86°; O8-C9-C10-N11 -61°; hydrogen bond N11-H···O3 2.30 Å | 0.0 |
| 2 | C1-S2-C5-C6 -75°; S2-C5-C6-S7 91°; C5-C6-O8-C9 172°; C6-O8-C9-C10 -83°; O8-C9-C10-N11 -57°; hydrogen bond N11-H···O3 2.25 Å | 1.5 |
| 3 | C1-S2-C5-C6 74°; S2-C5-C6-S7 -95°; C5-C6-O8-C9 -172°; C6-O8-C9-C10 158°; O8-C9-C10-N11 -64° | 2.4 |
| 4 | C1-S2-C5-C6 85°; S2-C5-C6-S7 123°; C5-C6-O8-C9 174°; C6-O8-C9-C10 -80°; O8-C9-C10-N11 -55°; hydrogen bond N11-H···O4 2.28 Å | 9.7 |
| 5 | C1-S2-C5-C6 75°; S2-C5-C6-S7 -89°; C5-C6-O8-C9 -176°; C6-O8-C9-C10 -179°; O8-C9-C10-N11 69° | 11.9 |

### C#CCC(=O)OCC(=O)O

| conformer | shape | energy above the lowest (kJ/mol) |
| --- | --- | --- |
| 1 | C2-C3-C4-O5 -119°; C3-C4-O6-C7 176°; C4-O6-C7-C8 -73°; O6-C7-C8-O9 -6°; C7-C8-O10-H16 179° | 0.0 |
| 2 | C2-C3-C4-O5 141°; C3-C4-O6-C7 179°; C4-O6-C7-C8 -73°; O6-C7-C8-O9 -5°; C7-C8-O10-H16 179° | 2.9 |
| 3 | C2-C3-C4-O5 4°; C3-C4-O6-C7 -178°; C4-O6-C7-C8 70°; O6-C7-C8-O9 -168°; C7-C8-O10-H16 -180° | 3.5 |
| 4 | C2-C3-C4-O5 -122°; C3-C4-O6-C7 179°; C4-O6-C7-C8 -70°; O6-C7-C8-O9 168°; C7-C8-O10-H16 -180° | 4.2 |
| 5 | C2-C3-C4-O5 1°; C3-C4-O6-C7 -180°; C4-O6-C7-C8 179°; O6-C7-C8-O9 -1°; C7-C8-O10-H16 180° | 7.7 |